**Conformers, computed (gas phase, atoms numbered as in the SMILES, hydrogens last, machine-learned potential, ±0.004 eV)**

C=C(CO/C=C\c1ccc(C)cc1)C(=O)O

{"conformer": "1", "shape": "C1-C2-C3-O4 -4°; C2-C3-O4-C5 -81°; C3-O4-C5-C6 160°; C5-C6-C7-C8 7°; C1-C2-C14-O15 179°", "relative_energy_ev": 0.000}
{"conformer": "2", "shape": "C1-C2-C3-O4 2°; C2-C3-O4-C5 83°; C3-O4-C5-C6 -156°; C5-C6-C7-C8 -7°; C1-C2-C14-O15 -180°", "relative_energy_ev": 0.001}
{"conformer": "3", "shape": "C1-C2-C3-O4 2°; C2-C3-O4-C5 -169°; C3-O4-C5-C6 -175°; C5-C6-C7-C8 -171°; C1-C2-C14-O15 178°", "relative_energy_ev": 0.033}
{"conformer": "4", "shape": "C1-C2-C3-O4 -2°; C2-C3-O4-C5 177°; C3-O4-C5-C6 180°; C5-C6-C7-C8 176°; C1-C2-C14-O15 -179°", "relative_energy_ev": 0.035}
{"conformer": "5", "shape": "C1-C2-C3-O4 3°; C2-C3-O4-C5 82°; C3-O4-C5-C6 -158°; C5-C6-C7-C8 173°; C1-C2-C14-O15 0°", "relative_energy_ev": 0.036}

C=C(CO/C=C/c1ccc(C)cc1)C(C)=O

{"conformer": "1", "shape": "C1-C2-C3-O4 1°; C2-C3-O4-C5 179°; C3-O4-C5-C6 1°; C5-C6-C7-C8 24°; C1-C2-C14-C15 -1°", "relative_energy_ev": 0.000}
{"conformer": "2", "shape": "C1-C2-C3-O4 5°; C2-C3-O4-C5 82°; C3-O4-C5-C6 -5°; C5-C6-C7-C8 169°; C1-C2-C14-C15 1°", "relative_energy_ev": 0.029}
{"conformer": "3", "shape": "C1-C2-C3-O4 2°; C2-C3-O4-C5 80°; C3-O4-C5-C6 -169°; C5-C6-C7-C8 13°; C1-C2-C14-C15 0°", "relative_energy_ev": 0.058}
{"conformer": "4", "shape": "C1-C2-C3-O4 -1°; C2-C3-O4-C5 -180°; C3-O4-C5-C6 -173°; C5-C6-C7-C8 -166°; C1-C2-C14-C15 0°", "relative_energy_ev": 0.075}
{"conformer": "5", "shape": "C1-C2-C3-O4 -107°; C2-C3-O4-C5 -175°; C3-O4-C5-C6 -4°; C5-C6-C7-C8 156°; C1-C2-C14-C15 10°", "relative_energy_ev": 0.086}

C=C(CO/C=C\c1ccc(C)cc1)C(C)=O

{"conformer": "1", "shape": "C1-C2-C3-O4 3°; C2-C3-O4-C5 83°; C3-O4-C5-C6 -157°; C5-C6-C7-C8 173°; C1-C2-C14-C15 0°", "relative_energy_ev": 0.000}
{"conformer": "2", "shape": "C1-C2-C3-O4 4°; C2-C3-O4-C5 82°; C3-O4-C5-C6 -161°; C5-C6-C7-C8 175°; C1-C2-C14-C15 0°", "relative_energy_ev": 0.001}
{"conformer": "3", "shape": "C1-C2-C3-O4 2°; C2-C3-O4-C5 82°; C3-O4-C5-C6 -162°; C5-C6-C7-C8 176°; C1-C2-C14-C15 0°", "relative_energy_ev": 0.001}
{"conformer": "4", "shape": "C1-C2-C3-O4 -4°; C2-C3-O4-C5 172°; C3-O4-C5-C6 170°; C5-C6-C7-C8 176°; C1-C2-C14-C15 2°", "relative_energy_ev": 0.033}
{"conformer": "5", "shape": "C1-C2-C3-O4 111°; C2-C3-O4-C5 -173°; C3-O4-C5-C6 -161°; C5-C6-C7-C8 -167°; C1-C2-C14-C15 -11°", "relative_energy_ev": 0.129}

C=C(CO/C=C/c1ccc(C)cc1)C(C)C

{"conformer": "1", "shape": "C1-C2-C3-O4 146°; C2-C3-O4-C5 -74°; C3-O4-C5-C6 3°; C5-C6-C7-C8 -154°; C1-C2-C14-C15 120°", "relative_energy_ev": 0.000}
{"conformer": "2", "shape": "C1-C2-C3-O4 132°; C2-C3-O4-C5 179°; C3-O4-C5-C6 1°; C5-C6-C7-C8 12°; C1-C2-C14-C15 -4°", "relative_energy_ev": 0.002}
{"conformer": "3", "shape": "C1-C2-C3-O4 9°; C2-C3-O4-C5 82°; C3-O4-C5-C6 -8°; C5-C6-C7-C8 156°; C1-C2-C14-C15 21°", "relative_energy_ev": 0.033}
{"conformer": "4", "shape": "C1-C2-C3-O4 6°; C2-C3-O4-C5 -177°; C3-O4-C5-C6 -1°; C5-C6-C7-C8 157°; C1-C2-C14-C15 23°", "relative_energy_ev": 0.039}
{"conformer": "5", "shape": "C1-C2-C3-O4 7°; C2-C3-O4-C5 178°; C3-O4-C5-C6 1°; C5-C6-C7-C8 -158°; C1-C2-C14-C15 126°", "relative_energy_ev": 0.044}

C=C(CO/C=C\c1ccc(C)cc1)C(C)C

{"conformer": "1", "shape": "C1-C2-C3-O4 -136°; C2-C3-O4-C5 69°; C3-O4-C5-C6 -159°; C5-C6-C7-C8 180°; C1-C2-C14-C15 3°", "relative_energy_ev": 0.000}
{"conformer": "2", "shape": "C1-C2-C3-O4 -124°; C2-C3-O4-C5 75°; C3-O4-C5-C6 -165°; C5-C6-C7-C8 -4°; C1-C2-C14-C15 -38°", "relative_energy_ev": 0.037}
{"conformer": "3", "shape": "C1-C2-C3-O4 134°; C2-C3-O4-C5 178°; C3-O4-C5-C6 -170°; C5-C6-C7-C8 174°; C1-C2-C14-C15 123°", "relative_energy_ev": 0.045}
{"conformer": "4", "shape": "C1-C2-C3-O4 7°; C2-C3-O4-C5 77°; C3-O4-C5-C6 -169°; C5-C6-C7-C8 176°; C1-C2-C14-C15 -9°", "relative_energy_ev": 0.051}
{"conformer": "5", "shape": "C1-C2-C3-O4 6°; C2-C3-O4-C5 -179°; C3-O4-C5-C6 178°; C5-C6-C7-C8 3°; C1-C2-C14-C15 -109°", "relative_energy_ev": 0.098}

C=C(CO/C=C/c1ccc(C)cc1)C(N)=O

{"conformer": "1", "shape": "C1-C2-C3-O4 119°; C2-C3-O4-C5 -178°; C3-O4-C5-C6 -2°; C5-C6-C7-C8 156°; C1-C2-C14-N15 -170°", "relative_energy_ev": 0.000}
{"conformer": "2", "shape": "C1-C2-C3-O4 -130°; C2-C3-O4-C5 74°; C3-O4-C5-C6 3°; C5-C6-C7-C8 24°; C1-C2-C14-N15 176°", "relative_energy_ev": 0.028}
{"conformer": "3", "shape": "C1-C2-C3-O4 121°; C2-C3-O4-C5 -68°; C3-O4-C5-C6 157°; C5-C6-C7-C8 158°; C1-C2-C14-N15 -169°", "relative_energy_ev": 0.030}
{"conformer": "4", "shape": "C1-C2-C3-O4 4°; C2-C3-O4-C5 180°; C3-O4-C5-C6 1°; C5-C6-C7-C8 -157°; C1-C2-C14-N15 -20°", "relative_energy_ev": 0.031}
{"conformer": "5", "shape": "C1-C2-C3-O4 -122°; C2-C3-O4-C5 67°; C3-O4-C5-C6 -156°; C5-C6-C7-C8 24°; C1-C2-C14-N15 170°", "relative_energy_ev": 0.032}